**Tautomeric equilibria, computed (isolated molecules, 298.15 K, ±0.5 kcal/mol)**

tautomer A: tautomer B | ΔH (A to B) (kcal/mol) | ΔG (A to B) (kcal/mol) | B at equilibrium (%)
CNCNC(C)=O: C=C(O)NCNC | 23.2 | 24.7 | <1
CNCNC(C)=O: CNCN=C(C)O | 9.9 | 11.0 | <1
CNCOC(C)=O: C=C(O)OCNC | 26.6 | 27.3 | <1
COC(=O)CNCC(=O)OC: COC(=O)CNC=C(O)OC | 22.4 | 22.8 | <1
COC(=O)CNCC(=O)OC: COC(O)=CNC=C(O)OC | 48.1 | 48.2 | <1
COC(=O)CNCC(C)=O: COC(O)=CNCC(C)=O | 26.7 | 25.6 | <1
COC(=O)CNCC(C)=O: COC(=O)CNC=C(C)O | 6.0 | 5.9 | <1
COC(=O)CNCC(C)=O: COC(O)=CNC=C(C)O | 31.6 | 32.1 | <1
COC(=O)CNCC(C)=O: C=C(O)CNC=C(O)OC | 36.1 | 36.0 | <1
COC(=O)CNCC(N)=O: COC(=O)CNCC(=N)O | 12.6 | 12.9 | <1
COC(=O)CNCC(N)=O: COC(O)=CNCC(=N)O | 37.8 | 38.0 | <1
COC(=O)CNCC(N)=O: COC(O)=CNCC(N)=O | 25.7 | 25.6 | <1
COC(=O)CNCC(N)=O: COC(O)=CNC=C(N)O | 51.9 | 51.2 | <1
COC(=O)CNCC1CC1: COC(O)=CNCC1CC1 | 24.7 | 24.5 | <1
COC(=O)CNCC=O: COC(O)=CNC=CO | 30.4 | 30.1 | <1
COC(=O)CNCC=O: COC(=O)CNC=CO | 8.1 | 7.7 | <1
COC(=O)CNCC=O: COC(O)=CNCC=O | 26.4 | 25.8 | <1
COC(=O)CNCCO: COC(O)=CNCCO | 26.6 | 25.7 | <1